**Calculated electron affinities of radicals (isolated molecules, 298.15 K, ±1.8 kJ/mol)**

{"radical": "[NH]CCNCS", "anion": "[NH-]CCNCS", "electron_affinity_kj_per_mol": 107.4}
{"radical": "NCCNC[S]", "anion": "NCCNC[S-]", "electron_affinity_kj_per_mol": 216.2}
{"radical": "[NH]CNCC(N)=O", "anion": "[NH-]CNCC(N)=O", "electron_affinity_kj_per_mol": 131.5}
{"radical": "NC[N]CC(N)=O", "anion": "NC[N-]CC(N)=O", "electron_affinity_kj_per_mol": 151.1}
{"radical": "NCN[CH]C(N)=O", "anion": "NCN[CH-]C(N)=O", "electron_affinity_kj_per_mol": 121.9}
{"radical": "[NH]C(=O)CNCN", "anion": "[NH-]C(=O)CNCN", "electron_affinity_kj_per_mol": 305.2}
{"radical": "[NH]CNCC=O", "anion": "[NH-]CNCC=O", "electron_affinity_kj_per_mol": 134.0}
{"radical": "NC[N]CC=O", "anion": "NC[N-]CC=O", "electron_affinity_kj_per_mol": 148.6}
{"radical": "NCN[CH]C=O", "anion": "NCN[CH-]C=O", "electron_affinity_kj_per_mol": 122.6}
{"radical": "[NH]CNCO", "anion": "[NH-]CNCO", "electron_affinity_kj_per_mol": 107.7}
{"radical": "NC[N]CO", "anion": "NC[N-]CO", "electron_affinity_kj_per_mol": 151.5}
{"radical": "NCNC[O]", "anion": "NCNC[O-]", "electron_affinity_kj_per_mol": 219.6}